Calculated enthalpies of isomers (gas phase, 298.15 K)

C11H7F3O (±3 kJ/mol)

isomer: enthalpy above the lowest of these (kJ/mol)
Oc1ccc2ccccc2c1C(F)(F)F: 0
Oc1cccc2cccc(C(F)(F)F)c12: 17

C9H17NS (±0.9 kJ/mol)

CN[C@@H]1CS[C@H]2CCC[C@@H]2C1: 0
CN[C@@H]1CS[C@H]2CCC[C@H]2C1: 2
CN[C@@H]1CS[C@@H]2CCC[C@@H]2C1: 4
CN[C@@H]1CS[C@@H]2CCC[C@H]2C1: 20

C15H25NS3 (±1.2 kJ/mol)

C(=N/[C@@H]1CCCSC1)/[C@@H]1CCS[C@@H]2CCSC[C@@H]2C1: 0
C(=N/[C@@H]1CCCSC1)/[C@@H]1CCS[C@H]2CCSC[C@H]2C1: 6
C(=N/[C@@H]1CCCSC1)/[C@@H]1CCS[C@H]2CCSC[C@@H]2C1: 15
C(=N/[C@@H]1CCCSC1)/[C@H]1CCS[C@@H]2CCSC[C@@H]2C1: 21

C15H23NOS2 (±3 kJ/mol)

COc1sccc1CS[C@@H]1CCC[C@@H]2CCNC[C@H]21: 0
CN(C)CSc1ccc(SC[C@@H]2CC[C@@H](O)C2)cc1: 8
C#C[C@@H]1CCSC[C@H]1N(C(C)=O)[C@@H]1CCCCSC1: 74

C14H19BN2O2 (±1.2 kJ/mol)

OB(O)c1ccc(/N=N/[C@@H]2C[C@@H]3CCCC[C@@H]32)cc1: 0
OB(O)c1ccc(/N=N/[C@@H]2C[C@@H]3CCCC[C@H]32)cc1: 9
OB(O)c1ccc(/N=N/[C@@H]2C[C@H]3CCCC[C@@H]32)cc1: 20

C14H24O3S2 (±1.2 kJ/mol)

C[C@@]12CCC[C@@H]1O[C@H]1[C@@H](CC2)CSC[C@H]1S(C)(=O)=O: 0
C[C@@]12CCC[C@H]1O[C@@H]1[C@@H](CC2)CSC[C@H]1S(C)(=O)=O: 17
C[C@@]12CCC[C@H]1O[C@@H]1[C@@H](CC2)CSC[C@@H]1S(C)(=O)=O: 28
C[C@@]12CCC[C@@H]1O[C@@H]1[C@H](CC2)CSC[C@H]1S(C)(=O)=O: 28

C10H10FNO (±1 kJ/mol)

O=C(CCc1ccccc1)/N=C/F: 0
O=C(CCc1ccccc1)/N=C\F: 6

C10H14O2 (±0.9 kJ/mol)

CC(=O)/C=C/[C@@H]1C[C@H]1CC(C)=O: 0
CC(=O)/C=C/[C@@H]1C[C@@H]1CC(C)=O: 1
CC(=O)/C=C\[C@@H]1C[C@H]1CC(C)=O: 3
CC(=O)/C=C\[C@@H]1C[C@@H]1CC(C)=O: 9